Distorted molecules, computed positions (Å), displacements from the relaxed shape (Å), forces (eV/Å, ±0.009) and work on the way back, half of force times distance (eV). Atoms in the order of the SMILES, hydrogens last

# C=C[C@H]1C(=O)NC(=O)[C@@H]1B(O)O

{"atoms": ["C", "C", "C", "C", "O", "N", "C", "O", "C", "B", "O", "O", "H", "H", "H", "H", "H", "H", "H", "H"],
 "positions": [[-2.649, 1.218, -0.639], [-1.896, 0.269, -0.01], [-0.484, 0.465, 0.36], [-0.313, 0.351, 1.86], [-0.868, 0.911, 2.768], [0.672, -0.635, 2.073], [1.2, -1.182, 0.929], [2.097, -2.026, 0.865], [0.434, -0.557, -0.243], [1.424, -0.149, -1.4], [2.578, -0.809, -1.651], [1.072, 0.912, -2.132], [-3.748, 1.028, -0.84], [-2.25, 2.162, -0.928], [-2.386, -0.665, 0.282], [-0.201, 1.432, 0.111], [1.033, -0.842, 2.953], [-0.158, -1.439, -0.689], [2.752, -1.467, -0.951], [1.714, 1.116, -2.807]],
 "displacements": [[0.024, 0.022, -0.014], [0.052, -0.002, -0.008], [0.026, 0.015, -0.009], [-0.01, 0.035, -0.018], [-0.002, -0.002, 0.013], [-0.023, -0.004, -0.01], [0.009, 0.008, 0.0], [0.005, -0.025, -0.013], [0.0, 0.047, -0.007], [-0.003, -0.011, -0.011], [-0.01, -0.017, -0.029], [0.007, -0.017, 0.015], [-0.041, 0.011, 0.04], [-0.002, 0.009, -0.034], [0.009, 0.019, 0.025], [-0.003, -0.027, 0.015], [-0.013, 0.022, -0.046], [-0.013, -0.008, -0.027], [0.012, 0.015, 0.01], [-0.001, 0.0, 0.021]],
 "forces": [[-0.868, -2.023, 0.76], [-2.172, 1.202, -0.868], [-0.742, -0.976, 0.541], [0.586, -0.915, 0.862], [-0.016, 0.16, -0.505], [-0.328, 0.412, -1.614], [0.22, -0.556, -0.485], [-1.006, 1.122, 0.172], [0.362, -2.445, -0.176], [0.305, -0.258, 0.312], [0.046, -0.353, 0.45], [-0.421, 0.728, -0.434], [1.582, 0.238, 0.2], [0.283, 0.496, -0.156], [0.297, 0.2, -0.086], [0.566, 1.915, -0.604], [0.509, -0.353, 1.625], [0.677, 1.147, 0.609], [-0.08, 0.179, -0.339], [0.201, 0.08, -0.264]],
 "work": [[0.038], [0.054], [0.019], [0.027], [0.003], [-0.011], [0.001], [0.018], [0.057], [0.001], [0.004], [0.011], [0.027], [-0.005], [-0.002], [0.031], [0.045], [0.017], [0.001], [0.003]]}

Sum of the work: 0.339 eV. Energy above the relaxed shape: 0.339 eV

# COC(=O)/C(C)=C\C(F)(F)F

{"atoms": ["C", "O", "C", "O", "C", "C", "C", "C", "F", "F", "F", "H", "H", "H", "H", "H", "H", "H"],
 "positions": [[-0.518, 2.019, -1.794], [-0.079, 0.789, -1.095], [0.273, 0.883, 0.076], [0.365, 1.918, 0.685], [0.636, -0.445, 0.667], [1.965, -0.471, 1.354], [-0.177, -1.502, 0.645], [-1.555, -1.547, 0.063], [-2.279, -2.475, 0.708], [-1.56, -1.886, -1.23], [-2.217, -0.391, 0.177], [-0.778, 1.773, -2.816], [-1.376, 2.421, -1.263], [0.295, 2.739, -1.76], [2.767, -0.272, 0.642], [2.142, -1.433, 1.824], [1.998, 0.314, 2.108], [0.129, -2.429, 1.108]],
 "displacements": [[0.0, 0.0, 0.0], [0.031, 0.008, 0.101], [0.0, 0.0, 0.0], [0.0, 0.0, 0.0], [0.0, 0.0, 0.0], [0.0, 0.0, 0.0], [0.0, 0.0, 0.0], [0.0, 0.0, 0.0], [0.0, 0.0, 0.0], [0.0, 0.0, 0.0], [0.0, 0.0, 0.0], [0.0, 0.0, 0.0], [0.0, 0.0, 0.0], [0.0, 0.0, 0.0], [0.0, 0.0, 0.0], [0.0, 0.0, 0.0], [0.0, 0.0, 0.0], [0.0, 0.0, 0.0]],
 "forces": [[0.363, -0.264, 0.892], [-2.161, -0.06, -6.739], [1.349, 0.314, 4.494], [0.2, 0.653, 0.856], [0.117, -0.091, 0.318], [-0.007, -0.029, 0.01], [0.017, 0.017, 0.013], [0.026, -0.048, 0.113], [-0.003, 0.013, -0.023], [-0.005, 0.008, -0.06], [-0.01, 0.022, -0.029], [0.122, -0.43, 0.147], [0.032, -0.036, 0.006], [-0.039, -0.047, 0.007], [-0.007, 0.005, 0.002], [0.016, -0.015, 0.003], [-0.006, 0.0, -0.013], [-0.004, -0.015, 0.0]],
 "work": [[0.0], [0.374], [0.0], [0.0], [0.0], [0.0], [0.0], [0.0], [0.0], [0.0], [0.0], [0.0], [0.0], [0.0], [0.0], [0.0], [0.0], [0.0]]}

Sum of the work: 0.374 eV. Energy above the relaxed shape: 0.340 eV